**Geometry and vibrations (calculated, gas phase, Å, at the energy minimum)**

C=C(C)COC(=N)CF, C6H10FNO:

Harmonic vibrations (cm^-1): 47, 52, 105, 115, 156, 187, 240, 300, 375, 405, 459, 548, 552, 682, 726, 852, 888, 930, 947, 977, 1000, 1018, 1054, 1062, 1085, 1117, 1130, 1262, 1267, 1322, 1346, 1395, 1418, 1453, 1471, 1486, 1502, 1503, 1509, 1713, 1734, 3036, 3051, 3074, 3102, 3114, 3130, 3134, 3146, 3236, 3522
Zero-point energy: 98.5 kcal/mol
Entropy at 298.15 K (vibrations below 60 cm^-1 counted as 60): 416.2 J/(mol K)
Rotational constants (GHz): 4.211, 0.691, 0.642

19
C=C(C)COC(=N)CF C6H10FNO
H 0.340 0.153 2.289
C 2.367 1.642 0.305
H -0.567 -3.098 -0.605
C 0.203 0.783 -0.470
H 2.718 1.653 -0.717
C 1.143 1.211 0.611
H 1.353 1.539 2.720
H 3.042 2.002 1.070
H 0.671 0.812 -1.452
C 0.614 1.171 2.012
H -0.287 1.781 2.099
F -2.389 -3.019 -1.456
H -1.880 -2.464 0.410
C -1.461 -2.477 -0.595
H -2.258 -1.024 -2.502
O -0.212 -0.565 -0.182
H -0.687 1.414 -0.499
N -1.588 -0.439 -2.012
C -1.121 -1.075 -1.026

C#CCC(C)=N, C5H7N:

Harmonic vibrations (cm^-1): 53, 144, 153, 324, 352, 421, 486, 582, 646, 659, 798, 852, 962, 979, 1040, 1078, 1129, 1226, 1317, 1381, 1421, 1466, 1483, 1490, 1709, 2178, 3039, 3042, 3114, 3119, 3140, 3444, 3464
Zero-point energy: 66.7 kcal/mol
Entropy at 298.15 K (vibrations below 60 cm^-1 counted as 60): 342.4 J/(mol K)
Rotational constants (GHz): 7.066, 2.338, 1.974

13
C#CCC(C)=N C5H7N
H -0.136 -1.114 1.686
H 1.391 0.913 0.845
H 1.571 1.075 -0.902
C -1.295 2.332 -0.148
H -2.161 2.945 -0.175
N 1.147 -1.308 -1.219
C -0.465 -1.257 0.656
H -0.608 -2.319 0.472
C 0.542 -0.677 -0.294
H -1.418 -0.741 0.551
H 0.855 -2.284 -1.228
C 0.880 0.788 -0.113
C -0.303 1.647 -0.130

COc1nc(C#N)cs1, C5H4N2OS:

Harmonic vibrations (cm^-1): 110, 129, 132, 180, 248, 284, 417, 436, 492, 537, 581, 599, 675, 761, 798, 871, 978, 1026, 1152, 1185, 1221, 1294, 1346, 1466, 1495, 1508, 1538, 1586, 2287, 3067, 3151, 3189, 3269
Zero-point energy: 54.3 kcal/mol
Entropy at 298.15 K (vibrations below 60 cm^-1 counted as 60): 377.8 J/(mol K)
Rotational constants (GHz): 2.434, 1.053, 0.738

13
COc1nc(C#N)cs1 C5H4N2OS
H -1.553 0.243 2.082
C 1.395 -0.467 -0.501
C 1.044 -0.979 -1.713
C 2.734 -0.450 -0.003
S -0.648 -0.807 -1.945
C -1.927 0.947 1.344
C -0.739 -0.056 -0.381
O -1.930 0.341 0.043
H 1.683 -1.431 -2.451
N 0.374 0.063 0.266
H -1.298 1.834 1.340
H -2.961 1.205 1.540
N 3.827 -0.444 0.379

C#CCOC(=O)CC(C)C, C8H12O2:

Harmonic vibrations (cm^-1): 21, 60, 78, 95, 160, 180, 230, 257, 283, 298, 314, 353, 411, 427, 537, 596, 645, 684, 727, 850, 898, 928, 937, 981, 990, 996, 1020, 1050, 1140, 1154, 1204, 1224, 1265, 1267, 1332, 1374, 1395, 1408, 1420, 1426, 1465, 1496, 1501, 1502, 1513, 1520, 1794, 2190, 3027, 3029, 3040, 3055, 3072, 3090, 3099, 3106, 3112, 3116, 3124, 3465
Zero-point energy: 115.7 kcal/mol
Entropy at 298.15 K (vibrations below 60 cm^-1 counted as 60): 445.4 J/(mol K)
Rotational constants (GHz): 3.702, 0.521, 0.496

22
C#CCOC(=O)CC(C)C C8H12O2
H -0.176 3.080 1.668
H -1.767 1.347 0.872
O 0.499 -1.168 -1.242
C -0.369 -0.251 0.744
H -0.272 0.477 3.392
C -0.853 1.044 1.385
C 1.430 -2.306 -3.063
H 0.604 -0.547 1.138
C 2.136 -3.216 -3.413
H -1.516 1.723 3.330
H -0.431 -1.317 -3.086
H 0.394 2.345 0.172
C 0.571 -1.196 -2.676
H 0.968 -0.250 -3.038
H 2.760 -4.020 -3.715
O -0.838 0.621 -1.463
C 0.180 2.152 1.222
H -1.055 -1.072 0.971
C -0.280 -0.179 -0.757
C -1.164 0.807 2.856
H 1.113 1.879 1.721
H -1.933 0.045 2.983

CP(C)C=C=CC(C)(C)C, C9H17P:

Harmonic vibrations (cm^-1): 36, 39, 68, 126, 149, 194, 205, 228, 255, 258, 281, 283, 303, 313, 341, 380, 392, 442, 503, 588, 675, 716, 732, 741, 767, 827, 885, 889, 918, 919, 947, 956, 962, 966, 1050, 1054, 1105, 1214, 1247, 1256, 1300, 1312, 1327, 1396, 1397, 1404, 1429, 1462, 1463, 1473, 1477, 1484, 1489, 1490, 1506, 1510, 1522, 1999, 3024, 3026, 3027, 3031, 3032, 3100, 3103, 3106, 3109, 3111, 3114, 3117, 3118, 3119, 3126, 3132, 3134
Zero-point energy: 147.5 kcal/mol
Entropy at 298.15 K (vibrations below 60 cm^-1 counted as 60): 477.9 J/(mol K)
Rotational constants (GHz): 2.159, 0.533, 0.522

27
CP(C)C=C=CC(C)(C)C C9H17P
H -0.136 0.653 2.068
C -1.239 2.058 -0.892
C -2.588 1.474 1.125
H 3.076 -2.734 1.207
H 0.753 -1.258 -2.568
H -2.112 1.942 -1.535
H -0.040 2.342 1.552
C -0.099 1.312 1.201
C 0.245 -2.220 0.327
H 0.107 -2.873 1.184
C -1.453 -0.293 -0.175
H -2.312 -0.507 -0.805
H 0.813 1.087 0.648
H -2.557 2.514 1.454
P 1.653 -2.612 -0.763
C -1.331 1.132 0.324
H 2.879 -1.048 0.688
H -2.671 0.836 2.005
H 1.542 -0.230 -1.359
C -0.620 -1.266 0.098
H 2.516 -1.188 -2.499
C 1.607 -1.176 -1.898
H -1.189 3.100 -0.572
H -0.350 1.835 -1.482
H 3.966 -2.146 -0.195
H -3.485 1.337 0.519
C 3.022 -2.073 0.343